**Isomers, computed (isolated molecules, 298.15 K)**

**C8H9NO4 (±1 kJ/mol)**

isomer: enthalpy above the lowest of these (kJ/mol)
CC(=O)OCOC(=O)/C=C/CC#N: 0.0
CC(=O)OCOC(=O)/C=C\CC#N: 5.0

**C7H10O2S (±0.8 kJ/mol)**

CS[C@@H](C=O)/C=C/[C@H]1CO1: 0.0
CS[C@@H](C=O)/C=C/[C@@H]1CO1: 0.7
CS[C@@H](C=O)/C=C\[C@@H]1CO1: 2.9
CS[C@@H](C=O)/C=C\[C@H]1CO1: 3.6

**C7H8N2O3 (±2 kJ/mol)**

NC(=O)c1ccc(CC(=O)O)[nH]1: 0.0
COC(=O)c1nnccc1CO: 243.1
C#C[C@@H](O)Cn1cc(O)nc1O: 320.5
COOc1ncccc1C(N)=O: 351.2
NCOc1cccc([N+](=O)[O-])c1: 403.6

**C14H26 (±1 kJ/mol)**

CC(C)(C)[C@@]12CCCCC[C@@H]1CCC2: 0.0
CC(C)(C)[C@@]12CCCCC[C@H]1CCC2: 33.6

**C11H10N2O2 (±3 kJ/mol)**

CC(=O)NC(=O)Cc1ccc(C#N)cc1: 0.0
COc1ccc(CC(O)(C#N)C#N)cc1: 204.0
CC(=O)/C(Cc1ccc(C#N)cc1)=N/O: 219.6
N#C[C@@](N)(Cc1ccco1)c1ccco1: 226.0
N#Cc1ccc(/C(C[C@@H]2CO2)=N/O)cc1: 341.1
N#Cc1ccc(C/C(=N\O)[C@@H]2CO2)cc1: 345.2
C#CCC(=N)Cc1ccc([N+](=O)[O-])cc1: 507.5
C#CCCC(=N)c1ccc([N+](=O)[O-])cc1: 511.4

**C9H10N2S (±2 kJ/mol)**

NCc1cccc2cc(S)[nH]c12: 0.0
N#C[C@@H](CS)c1ccc(N)cc1: 29.3
C=CNC(=S)Nc1ccccc1: 54.7
CSCNc1cccc(C#N)c1: 59.9
N#CCCSCc1ccncc1: 62.1
CSc1cccc(NCC#N)c1: 75.8

**C9H11N3S (±1 kJ/mol)**

C(=N\[C@@H]1CCCS1)/c1ccncn1: 0.0
C(=N/[C@@H]1CCCS1)/c1ccncn1: 24.7

**C8H12S (±1.7 kJ/mol)**

CC[C@@H](C)c1cccs1: 0.0
C=C(C)[C@@H]1CCC=C1S: 81.0
C=C[C@@H]1C[C@H]2CC[C@H]2S1: 115.7
SC1=CCC[C@@H]1C1CC1: 119.3
C#CCSCC1CCC1: 257.5
C=CC[C@@H]1[C@@H]2[C@H](SC)[C@H]12: 296.7